Geometry, computed (gas phase, Å, at the energy minimum)

C[C@H]1CC[C@H](C(C)(C)C)[C@@H]2NCS[C@H]21, C12H23NS:

37
C12H23NS
C 0.59 -0.80 -1.73
H -1.24 2.15 3.49
H -0.63 1.69 -0.14
H 2.67 -0.04 0.19
H 0.43 1.32 -2.21
H 2.58 -1.69 -1.75
H 2.27 1.45 2.06
C 1.67 0.38 0.28
H -1.13 -2.18 -1.79
C -0.86 1.17 0.78
H 1.64 1.25 -0.38
H -0.09 -2.21 -3.22
C -2.97 -0.40 0.90
H -0.56 -0.78 1.57
N -1.92 -0.94 0.07
H 1.41 -0.04 2.37
C -0.68 -0.36 0.57
H -0.73 0.47 3.49
H -2.94 -0.87 1.88
H -1.13 0.51 -2.16
C 2.02 -0.89 -2.26
C 1.44 0.84 1.71
H 2.01 -1.13 -3.33
H 2.57 0.04 -2.14
H 0.34 2.69 1.69
H 0.97 -1.64 0.18
H -2.09 -0.64 -0.88
H 0.44 -2.96 -1.72
H -3.95 -0.53 0.46
S -2.64 1.41 1.09
C 0.63 -0.66 -0.19
C -0.08 0.38 -2.43
H 0.39 1.73 4.01
C -0.40 1.50 3.30
H -0.04 0.24 -3.51
C -0.10 -2.11 -2.14
C 0.12 1.64 1.88

Rotational constants (GHz): 0.917, 0.504, 0.385

C[C@H]1CC[C@H](C(C)(C)C)[C@@H]2NCS[C@@H]21, C12H23NS:

37
C12H23NS
C -2.66 -0.73 -0.41
H -0.14 -2.45 0.29
H -1.85 -2.45 1.58
H -1.83 1.26 2.29
C 0.25 2.60 -1.63
H -0.13 -1.51 -1.18
H -1.66 -1.23 2.85
C 1.72 1.01 -0.12
H -2.48 0.01 -1.19
N -0.40 1.37 -1.25
H 4.20 -1.08 -1.32
H -3.72 -0.75 -0.19
H -3.24 -1.51 2.11
C -2.17 -1.46 1.91
H 2.18 1.14 0.86
H -0.07 1.80 0.73
C 1.74 -1.50 -0.13
H -2.39 -1.71 -0.80
H 4.18 0.68 -1.30
H -0.21 3.44 -1.12
C 3.80 -0.21 -0.80
H 2.10 -1.54 0.91
H -3.44 0.86 1.68
C 0.22 -1.52 -0.14
C 2.28 -0.24 -0.80
H 4.19 -0.23 0.22
H 0.20 2.76 -2.71
C -2.39 0.95 1.40
S 2.03 2.52 -1.10
H 2.15 -2.37 -0.64
C -1.88 -0.38 0.86
C -0.34 -0.32 0.63
H -2.31 1.74 0.65
H 0.11 -0.36 1.63
H -0.19 0.66 -1.93
C 0.18 0.99 0.04
H 1.94 -0.23 -1.84

Rotational constants (GHz): 0.966, 0.464, 0.360

COc1cc(C2CC2)on1, C7H9NO2:

19
C7H9NO2
C -2.73 -0.70 0.96
H 3.61 1.41 -0.98
O 1.66 1.58 -1.64
C 3.05 1.45 -1.91
H -3.57 -1.38 0.93
C -1.36 -1.31 0.92
H 3.33 2.32 -2.49
H -1.43 0.25 2.48
H -1.01 1.22 -0.76
N 1.84 -0.43 -0.50
H -2.87 0.23 0.44
C -0.23 0.52 -0.53
C -1.87 -0.69 2.19
O 0.92 -1.22 0.21
H -1.29 -2.39 0.90
C -0.29 -0.63 0.18
C 1.13 0.59 -0.92
H 3.24 0.53 -2.47
H -2.13 -1.35 3.00

Rotational constants (GHz): 4.480, 0.704, 0.642

COC(=O)CC[C@H](Cl)C(F)F, C6H9ClF2O2:

20
C6H9ClF2O2
O -1.79 -1.74 -0.85
Cl -0.14 1.33 2.49
H 0.87 1.21 -1.05
H -1.75 0.52 0.38
C 0.90 1.06 1.06
H -0.16 2.39 -0.23
C 0.16 1.35 -0.23
C -1.05 0.46 -0.45
H -0.90 -3.28 -1.92
H -1.60 0.78 -1.33
O 0.42 -1.45 -0.63
C -0.69 -0.99 -0.65
F 1.82 3.24 1.08
C 2.13 1.94 1.23
H 1.22 0.03 1.10
F 3.02 1.62 0.25
H 2.61 1.81 2.19
C -1.53 -3.13 -1.05
H -1.05 -3.55 -0.17
H -2.50 -3.59 -1.20

Rotational constants (GHz): 1.664, 0.469, 0.415

CC(C)c1cccc(C(=O)N[C@](C)(CBr)[C@@H](O)c2nnsn2)c1, C15H19BrN4O2S:

42
C15H19BrN4O2S
H 2.57 3.32 -2.68
C 0.59 4.99 -1.23
C 0.59 1.46 -0.68
H -0.07 -3.65 0.32
Br -1.68 0.36 2.88
C -2.35 -2.07 0.83
C -0.28 -3.41 1.37
C -0.85 -1.40 2.76
H -0.39 1.48 -0.22
C 0.02 3.67 -1.75
N -2.64 -6.13 1.54
N -1.81 -5.32 0.96
C 2.25 2.51 -2.04
C 3.13 1.47 -1.77
H -1.05 4.58 -3.40
H -0.80 -0.57 -0.21
C 1.47 0.41 -0.42
H 0.82 4.92 -0.17
H 1.46 -2.80 1.90
C -0.92 -1.98 1.35
O 1.93 -1.30 1.16
C 1.09 -0.74 0.46
H 3.43 -0.39 -0.71
N -1.64 -4.55 3.11
H -0.76 2.85 -3.61
H -0.13 5.80 -1.38
C 0.97 2.52 -1.49
H 0.17 -1.27 3.08
C -0.33 3.78 -3.23
H 0.56 4.00 -3.82
N -0.21 -1.11 0.41
H -2.75 -1.08 0.65
C -1.26 -4.44 1.85
H 4.13 1.48 -2.20
S -2.69 -5.77 3.16
H -1.38 -2.04 3.47
H -3.00 -2.56 1.56
H -2.38 -2.65 -0.09
H 1.50 5.25 -1.76
H -0.90 3.46 -1.20
O 0.85 -3.52 2.18
C 2.75 0.42 -0.95

Rotational constants (GHz): 0.370, 0.094, 0.085

C#C[C@H](C=C)OC(=O)CB(O)O, C7H9BO4:

21
C7H9BO4
H -1.13 -2.51 0.20
C -0.57 2.69 0.17
H -0.35 4.50 -0.86
O -0.42 -3.69 -2.39
B 0.21 -2.93 -1.46
H -0.33 1.23 4.41
O -0.61 0.33 0.08
C 0.12 3.60 -0.50
H -1.53 -1.53 -1.19
C -0.22 1.28 3.36
H 0.19 -4.28 -2.83
H 1.18 3.48 -0.69
H 1.84 -2.43 -0.58
O 1.54 -3.05 -1.27
H -1.63 2.81 0.37
O 1.21 -0.92 0.45
C 0.08 -0.82 0.02
C -0.69 -1.93 -0.62
H 1.12 1.40 0.44
C -0.08 1.34 2.16
C 0.06 1.44 0.71

Rotational constants (GHz): 1.766, 0.433, 0.393